**Calculated enthalpies of isomers (gas phase, 298.15 K)**

C6H8F3N (±1.9 kJ/mol)

isomer                    ΔH relative to the lowest isomer listed (kJ/mol)
N=C(CC1CC1)C(F)(F)F       142.2
C#CC[C@@H](CN)C(F)(F)F    177.4
CC/N=C/C=C/C(F)(F)F       110.6
NCC1=C[C@@H](C(F)(F)F)C1  148.4
CC(C)(CC#N)C(F)(F)F       0.0
N[C@@H]1CCC=C1C(F)(F)F    56.6
C#CC[C@@H](N)CC(F)(F)F    165.4
FC(F)(F)C/N=C/C1CC1       142.2

C9H16 (±1.7 kJ/mol)

isomer           ΔH relative to the lowest isomer listed (kJ/mol)
C=CCCCC1CCC1     5.4
C=C(C)CCCC1CC1   0.0
C(CC1CC1)CC1CC1  39.9

C13H24N2O2S (±3 kJ/mol)

isomer                                                  ΔH relative to the lowest isomer listed (kJ/mol)
CC(=O)[C@@H](N)[C@]1(CS[C@]2(C)CCCO2)CCCN1              39.4
C1CCSC[C@@H](O[C@H]2N[C@@H]3CCN[C@@H]3CO2)CC1           104.3
CO/N=C(\C(C)C)[C@@]12CCSCC[C@H]1COCN2                   239.3
C[C@@](O)([C@@H]1N[C@H]2CS[C@H]2N1)[C@H]1CCCCCCO1       115.4
C1CO[C@@H](NC[C@H]2CNCO2)C[C@H]2CCS[C@@H]2C1            94.9
NS(=O)(=O)[C@@H]1CCCC[C@@H]2C[C@@H]3CCNC[C@H]3[C@@H]21  0.0

C6H13NO2 (±0.8 kJ/mol)

isomer                   ΔH relative to the lowest isomer listed (kJ/mol)
OC[C@@H]1CCC[C@H](O)N1   0.0
OC[C@@H]1CCC[C@@H](O)N1  6.6